Electron affinities of radicals, calculated (gas phase, 298.15 K, from a machine-learned potential, ±1.8 kJ/mol):

radical                  anion                     electron affinity (kJ/mol)
CC(C)([S])CCl            CC(C)([S-])CCl            249
CC(C)([S])CN             CC(C)([S-])CN             225
CC(C)([S])CO             CC(C)([S-])CO             245
CC(C)(S)C[O]             CC(C)(S)C[O-]             216
CC(C)([S])C[N+](=O)[O-]  CC(C)([S-])C[N+](=O)[O-]  268
CC(C)([S])Cc1ccccc1      CC(C)([S-])Cc1ccccc1      220
CC(C)C(C)(C)CC[NH]       CC(C)C(C)(C)CC[NH-]       83
CC(C)C(C)(C)CC[O]        CC(C)C(C)(C)CC[O-]        187